Computed isomers (gas phase, 298.15 K, machine-learned potential, ±0.8 kJ/mol)

C5H7ClO3

isomer	ΔH relative to the lowest isomer listed (kJ/mol)
O=C(O)C[C@H](O)/C=C/Cl	5.2
O=C(O)C[C@H](O)/C=C\Cl	0.0

C8H18SSi

isomer	ΔH relative to the lowest isomer listed (kJ/mol)
C[Si](C)(C)[C@H]1CC[C@H](S)C1	0.2
C[Si](C)(C)[C@H]1CC[C@@H](S)C1	0.0

C10H16O6S

isomer	ΔH relative to the lowest isomer listed (kJ/mol)
CCO[C@]1(C(=O)OCCO)SCC[C@H]1C(=O)O	8.1
CCO[C@]1(C(=O)OCCO)SCC[C@@H]1C(=O)O	0.0